Conformers (computed, gas phase, atoms numbered as in the SMILES, hydrogens last, machine-learned potential, ±0.004 eV)

CN(C)/C=N/OC(=O)CS:

{"conformer": "1", "shape": "C1-N2-C4-N5 7°; C4-N5-O6-C7 -175°; N5-O6-C7-O8 -180°; O6-C7-C9-S10 -78°; C7-C9-S10-H20 70°", "energy_above_the_lowest_ev": 0.000}
{"conformer": "2", "shape": "C1-N2-C4-N5 7°; C4-N5-O6-C7 -172°; N5-O6-C7-O8 1°; O6-C7-C9-S10 -113°; C7-C9-S10-H20 -53°", "energy_above_the_lowest_ev": 0.008}
{"conformer": "3", "shape": "C1-N2-C4-N5 155°; C4-N5-O6-C7 -159°; N5-O6-C7-O8 2°; O6-C7-C9-S10 -100°; C7-C9-S10-H20 -58°", "energy_above_the_lowest_ev": 0.008}
{"conformer": "4", "shape": "C1-N2-C4-N5 6°; C4-N5-O6-C7 -176°; N5-O6-C7-O8 3°; O6-C7-C9-S10 -144°; C7-C9-S10-H20 -42°", "energy_above_the_lowest_ev": 0.010}
{"conformer": "5", "shape": "C1-N2-C4-N5 -7°; C4-N5-O6-C7 -180°; N5-O6-C7-O8 -179°; O6-C7-C9-S10 176°; C7-C9-S10-H20 11°", "energy_above_the_lowest_ev": 0.018}

CN(C)/C=N\OC(=O)CS:

{"conformer": "1", "shape": "C1-N2-C4-N5 168°; C4-N5-O6-C7 -177°; N5-O6-C7-O8 -178°; O6-C7-C9-S10 77°; C7-C9-S10-H20 -73°", "energy_above_the_lowest_ev": 0.000}
{"conformer": "2", "shape": "C1-N2-C4-N5 10°; C4-N5-O6-C7 -177°; N5-O6-C7-O8 -178°; O6-C7-C9-S10 172°; C7-C9-S10-H20 22°", "energy_above_the_lowest_ev": 0.027}
{"conformer": "3", "shape": "C1-N2-C4-N5 -168°; C4-N5-O6-C7 177°; N5-O6-C7-O8 180°; O6-C7-C9-S10 -180°; C7-C9-S10-H20 180°", "energy_above_the_lowest_ev": 0.061}

C=C(CO/C=C\Br)C(=O)OC:

{"conformer": "1", "shape": "C1-C2-C3-O4 5°; C2-C3-O4-C5 81°; C3-O4-C5-C6 -160°; C1-C2-C8-O9 179°; C2-C8-O10-C11 179°", "energy_above_the_lowest_ev": 0.000}
{"conformer": "2", "shape": "C1-C2-C3-O4 0°; C2-C3-O4-C5 -176°; C3-O4-C5-C6 -175°; C1-C2-C8-O9 -179°; C2-C8-O10-C11 -179°", "energy_above_the_lowest_ev": 0.011}
{"conformer": "3", "shape": "C1-C2-C3-O4 0°; C2-C3-O4-C5 -175°; C3-O4-C5-C6 -174°; C1-C2-C8-O9 1°; C2-C8-O10-C11 -180°", "energy_above_the_lowest_ev": 0.040}

CSc1c[nH]c(C2CC2)n1:

{"conformer": "1", "shape": "C1-S2-C3-C4 129°; N5-C6-C7-C8 -145°", "energy_above_the_lowest_ev": 0.000}
{"conformer": "2", "shape": "C1-S2-C3-C4 -125°; N5-C6-C7-C8 -141°", "energy_above_the_lowest_ev": 0.001}
{"conformer": "3", "shape": "C1-S2-C3-C4 -132°; N5-C6-C7-C8 -39°", "energy_above_the_lowest_ev": 0.072}
{"conformer": "4", "shape": "C1-S2-C3-C4 -124°; N5-C6-C7-C8 -21°", "energy_above_the_lowest_ev": 0.077}

C#Cc1cccc(O[C@]2(C(C)=O)[C@@H](NC)CCC[C@@H]2OCC)c1:

{"conformer": "1", "shape": "C6-C7-O8-C9 42°; C7-O8-C9-C10 -83°; O8-C9-C10-C11 -26°; C9-C13-N14-C15 -85°; C18-C19-O20-C21 90°; O8 on C9 equatorial; C10 on C9 axial; N14 on C13 equatorial; O20 on C19 axial", "energy_above_the_lowest_ev": 0.000}
{"conformer": "2", "shape": "C6-C7-O8-C9 -148°; C7-O8-C9-C10 -79°; O8-C9-C10-C11 -23°; C9-C13-N14-C15 -91°; C18-C19-O20-C21 90°; O8 on C9 equatorial; C10 on C9 axial; N14 on C13 equatorial; O20 on C19 axial", "energy_above_the_lowest_ev": 0.018}
{"conformer": "3", "shape": "C6-C7-O8-C9 163°; C7-O8-C9-C10 -41°; O8-C9-C10-C11 149°; C9-C13-N14-C15 -108°; C18-C19-O20-C21 79°; O8 on C9 axial; C10 on C9 equatorial; N14 on C13 axial; O20 on C19 equatorial", "energy_above_the_lowest_ev": 0.113}
{"conformer": "4", "shape": "C6-C7-O8-C9 110°; C7-O8-C9-C10 78°; O8-C9-C10-C11 50°; C9-C13-N14-C15 -153°; C18-C19-O20-C21 135°; O8 on C9 equatorial; C10 on C9 axial; N14 on C13 equatorial; O20 on C19 axial", "energy_above_the_lowest_ev": 0.153}
{"conformer": "5", "shape": "C6-C7-O8-C9 13°; C7-O8-C9-C10 -68°; O8-C9-C10-C11 -31°; C9-C13-N14-C15 -171°; C18-C19-O20-C21 86°", "energy_above_the_lowest_ev": 0.190}

C#Cc1cccc(O[C@@]2(C(C)=O)[C@H](NC)CCC[C@@H]2OCC)c1:

{"conformer": "1", "shape": "C6-C7-O8-C9 -12°; C7-O8-C9-C10 56°; O8-C9-C10-C11 28°; C9-C13-N14-C15 168°; C18-C19-O20-C21 88°; O8 on C9 equatorial; C10 on C9 axial; N14 on C13 equatorial; O20 on C19 equatorial", "energy_above_the_lowest_ev": 0.000}
{"conformer": "2", "shape": "C6-C7-O8-C9 38°; C7-O8-C9-C10 155°; O8-C9-C10-C11 -17°; C9-C13-N14-C15 62°; C18-C19-O20-C21 79°; O8 on C9 equatorial; C10 on C9 axial; N14 on C13 equatorial; O20 on C19 equatorial", "energy_above_the_lowest_ev": 0.004}
{"conformer": "3", "shape": "C6-C7-O8-C9 172°; C7-O8-C9-C10 -41°; O8-C9-C10-C11 -35°; C9-C13-N14-C15 176°; C18-C19-O20-C21 133°; O8 on C9 equatorial; C10 on C9 axial; N14 on C13 equatorial; O20 on C19 equatorial", "energy_above_the_lowest_ev": 0.105}
{"conformer": "4", "shape": "C6-C7-O8-C9 -13°; C7-O8-C9-C10 -38°; O8-C9-C10-C11 -36°; C9-C13-N14-C15 175°; C18-C19-O20-C21 91°; O8 on C9 equatorial; C10 on C9 axial; N14 on C13 equatorial; O20 on C19 equatorial", "energy_above_the_lowest_ev": 0.115}
{"conformer": "5", "shape": "C6-C7-O8-C9 3°; C7-O8-C9-C10 -72°; O8-C9-C10-C11 -10°; C9-C13-N14-C15 163°; C18-C19-O20-C21 100°; hydrogen bond N14-H···O12 2.20 Å", "energy_above_the_lowest_ev": 0.117}